# Conformers of Br[C@@H]1C=C[C@@H](c2cccs2)C=C1, calculated (isolated molecules, atoms numbered as in the SMILES, hydrogens last, ±0.4 kJ/mol)

conformer: shape | ΔE (kJ/mol)
- 1: C4-C5-C6-C7 -117° | 0.00
- 2: C4-C5-C6-C7 62° | 2.49